## Computed conformers (isolated molecules, atoms numbered as in the SMILES, hydrogens last, ±0.4 kJ/mol)

### CC(=O)[C@H]1C(=O)NC(=O)[C@H]1CF

conformer: shape, relative energy (kJ/mol)
- 1: C1-C2-C4-C5 -1°; C8-C10-C11-F12 66°, 0.00
- 2: C1-C2-C4-C5 102°; C8-C10-C11-F12 176°, 0.05
- 3: C1-C2-C4-C5 84°; C8-C10-C11-F12 -92°, 8.77
- 4: C1-C2-C4-C5 155°; C8-C10-C11-F12 69°, 15.46

### CC(=O)[C@H]1C(=O)NC(=O)[C@@H]1CF

- 1: C1-C2-C4-C5 72°; C8-C10-C11-F12 -67°, 0.00
- 2: C1-C2-C4-C5 80°; C8-C10-C11-F12 -179°, 5.47
- 3: C1-C2-C4-C5 72°; C8-C10-C11-F12 73°, 17.88